Computed proton affinities of CSC1CCN(NC(C)=O)C(=O)C1 (gas phase, 298.15 K, ±2 kJ/mol):

{"ion_formed": "CSC1CCN(NC(C)=O)C(=[OH+])C1", "atom": "O", "proton_affinity_kj_per_mol": 918.1}
{"ion_formed": "CSC1CCN(NC(C)=[OH+])C(=O)C1", "atom": "O", "proton_affinity_kj_per_mol": 903.1}
{"ion_formed": "C[SH+]C1CCN(NC(C)=O)C(=O)C1", "atom": "S", "proton_affinity_kj_per_mol": 837.8}